Calculated isomers (gas phase, 298.15 K)

C10H8F3NO2 (±1.1 kJ/mol)

isomer: relative enthalpy (kJ/mol)
O=C(/C=C/C(F)(F)F)OCc1ccncc1: 0
O=C(/C=C\C(F)(F)F)OCc1ccncc1: 22

C12H17N (±1 kJ/mol)

CCC/N=C/CCc1ccccc1: 0
CCC/N=C\CCc1ccccc1: 13

C6H11BO3 (±0.8 kJ/mol)

C=CCCO/C=C\B(O)O: 0
C=CCCO/C=C/B(O)O: 4

C11H11NO5 (±1.1 kJ/mol)

O=C(O)CCO/C=C/c1ccc([N+](=O)[O-])cc1: 0
O=C(O)CCO/C=C\c1ccc([N+](=O)[O-])cc1: 1

C11H12OS (±1 kJ/mol)

S[C@@H]1C[C@@H]1/C=C\Oc1ccccc1: 0
S[C@@H]1C[C@H]1/C=C\Oc1ccccc1: 1
S[C@@H]1C[C@H]1/C=C/Oc1ccccc1: 2
S[C@@H]1C[C@@H]1/C=C/Oc1ccccc1: 4

C10H14O3 (±1 kJ/mol)

C=CO[C@@H](/C=C/C1CCC1)C(=O)O: 0
C=CO[C@@H](/C=C\C1CCC1)C(=O)O: 6

C15H27N3O4 (±1.3 kJ/mol)

CC(=O)[C@@]1(N(C)COC(=O)[C@H]2CC[C@](O)(N(C)C)CC2)CN1: 0
CC(=O)[C@@]1(N(C)COC(=O)[C@H]2CC[C@@](O)(N(C)C)CC2)CN1: 16

C10H15N3O2 (±3 kJ/mol)

CC(=O)N[C@@](N)(O)Cc1ccc(N)cc1: 0
CC(=O)NC[C@@](N)(O)c1ccc(N)cc1: 18
CO[C@@H](N)C(=O)NCc1ccc(N)cc1: 96
NCC(CN)Cc1ccc([N+](=O)[O-])cc1: 372
NCC[C@@H](CN)c1ccc([N+](=O)[O-])cc1: 375